Reaction energies (calculated, isolated molecules, 298.15 K, ±0.02 eV)

reaction: heat of reaction (eV) | ΔG (eV)
- O=C(CCl)OCCO + C ⇌ CCCl + O=COCCO: 0.178 | 0.111
- O=C(CCl)OCCO + O ⇌ O=C(O)CCl + OCCO: 0.167 | 0.099